Geometry (computed, isolated molecules, Å, at the energy minimum):

35
C13H18O3S
H -0.183 3.022 -0.729
H 3.492 -2.224 -3.329
H -0.589 2.159 2.831
H -2.555 0.104 -0.763
C 1.340 -0.567 2.328
H -3.603 1.514 -0.640
H 3.235 -3.631 -2.257
C -2.859 0.920 -0.108
H 1.122 0.814 3.947
C 0.885 -0.921 1.053
C -0.187 1.299 2.316
C 0.791 0.535 2.956
H -2.685 2.622 2.030
C 1.503 -2.096 0.393
H 2.108 -1.163 2.797
H -1.396 3.658 1.396
C -2.195 2.970 1.119
H 1.001 -3.816 -0.764
O 0.758 -2.958 -3.374
O 2.552 -2.575 0.781
C -1.017 2.369 -0.985
C -0.096 -0.159 0.427
H -2.928 3.529 0.538
C 0.809 -2.746 -0.793
S 1.402 -2.162 -2.373
C 3.120 -2.556 -2.362
H -0.637 1.576 -1.629
H -3.331 0.490 0.776
H -0.408 -0.414 -0.575
C -0.641 0.975 1.040
H -0.264 -2.565 -0.831
O 1.263 -0.734 -2.396
C -1.671 1.805 0.283
H -1.747 2.950 -1.552
H 3.611 -2.026 -1.552
SMILES: CC(C)(C)c1cccc(C(=O)CS(C)(=O)=O)c1

22
C8H10N2OS
H -1.144 0.382 -0.945
C -1.183 -2.288 1.450
C 1.673 1.170 -3.163
C -0.141 -0.138 1.354
C -0.379 -1.380 0.768
N -1.750 -2.048 2.634
H -0.781 1.873 -1.857
N 0.643 1.448 -0.412
H 2.308 1.369 -2.305
H 2.231 0.693 -3.963
H 1.474 1.323 1.404
O 1.084 -1.142 -2.046
C -0.704 0.113 2.604
H -1.378 -3.262 1.021
H -1.962 -0.679 4.154
H 0.076 -1.639 -0.179
H 1.205 2.085 -3.524
H -0.531 1.053 3.111
C -1.503 -0.859 3.191
S 0.395 0.005 -2.688
C 0.713 0.912 0.743
C -0.347 1.008 -1.354
SMILES: C[S@@](=O)C/N=C\c1ccncc1

16
C6H6BFO2
C 1.222 -1.639 -0.140
H 2.026 -2.233 -0.549
C 0.929 -0.391 -0.677
B -0.460 1.809 -0.742
O 0.213 2.406 -1.768
H 0.936 1.885 -2.115
C 0.482 -2.129 0.930
H -1.658 0.472 1.341
H 0.685 -3.093 1.372
C -0.541 -1.345 1.432
O -1.502 2.482 -0.186
H 1.524 -0.039 -1.511
C -0.849 -0.103 0.913
F -1.259 -1.814 2.466
C -0.107 0.397 -0.163
H -1.641 3.334 -0.604
SMILES: OB(O)c1cccc(F)c1

8
CH5FSi
H -0.011 -0.753 -1.842
H 1.516 0.748 0.273
H 0.097 -1.953 0.250
H -1.849 -0.631 -0.284
F 0.122 0.831 1.733
H 0.082 1.708 -0.086
Si -0.386 -0.730 -0.414
C 0.430 0.780 0.369
SMILES: FC[SiH3]

29
C11H15N3
H -0.254 0.183 2.917
C 1.472 -1.229 1.345
H 1.844 0.772 -0.105
C -1.555 0.608 -0.151
H -0.520 -1.555 3.115
H -1.751 -0.553 2.345
C 0.449 2.071 -1.126
N -1.006 3.463 -2.220
H 1.933 -0.388 1.864
N 1.157 3.039 -1.800
H -1.734 -2.074 0.408
C -0.123 -2.611 -0.902
C -0.655 -2.227 0.472
C -0.233 0.235 0.187
H 0.935 -2.868 -0.868
H -0.505 -3.054 1.171
C -0.012 -0.971 1.093
H 1.581 -2.109 1.979
C 0.228 3.830 -2.426
H -0.249 -1.796 -1.614
H 0.529 4.671 -3.029
H -0.657 -3.477 -1.289
C -0.678 -0.706 2.449
C -0.898 2.353 -1.400
H 2.153 3.150 -1.837
C 0.810 0.997 -0.322
H -2.378 0.023 0.240
N -1.911 1.630 -0.920
H 2.026 -1.408 0.425
SMILES: CCC(C)(C)c1cnc2nc[nH]c2c1

22
C7H11NO3
O 2.772 -0.340 0.841
H -1.206 2.172 0.883
C -1.357 0.450 -0.391
C 2.214 -1.320 0.420
H -0.099 1.732 -1.669
C 1.170 -1.348 -0.667
C -0.118 0.759 -1.187
H -2.253 0.904 1.497
H 0.674 0.762 1.426
O 2.461 -2.557 0.889
H 0.261 -1.736 -0.211
H 1.494 -2.081 -1.408
O -3.433 1.619 -0.743
C -1.304 1.087 0.994
H 1.817 0.387 -1.844
C 0.973 -0.003 -1.288
N -0.233 0.466 1.769
H 3.116 -2.457 1.591
H -2.640 0.486 -2.199
H -0.288 0.762 2.733
H -1.449 -0.633 -0.264
C -2.574 0.887 -1.171
SMILES: NC[C@@H](C=O)/C=C\CC(=O)O